**Torsional profiles of O=C1N[C@@H](CF)[C@@H]1O (computed, isolated molecules, the rest relaxed at each angle, atoms numbered as in the SMILES, hydrogens last, ±0.004 eV)**

N3-C4-C5-F6 angle (degrees)	energy (eV)
-150	0.128
-120	0.154
-90	0.037
-60	0.003
-30	0.128
0	0.213
30	0.095
60	0.027
90	0.129
120	0.195
150	0.096
180	0.051